Reaction enthalpies from bond strengths (computed, gas phase, 298.15 K, bond dissociation enthalpies in kJ/mol, machine-learned potential, ±2 kJ/mol)

CC(=O)Nc1nc(C(C)=O)cs1 + hydrogen peroxide, OO → CC(=O)Nc1nc(C(=O)O)cs1 + methanol, CO
Broken: C-C in CC(=O)Nc1nc(C(C)=O)cs1 366.4, O-O in hydrogen peroxide, OO 209.5
Formed: C-O in CC(=O)Nc1nc(C(=O)O)cs1 460.9, C-O in methanol, CO 384.1
ΔH = 575.9 - 845.0 = -269.1 kJ/mol